**Conformers (computed, gas phase, atoms numbered as in the SMILES, hydrogens last, machine-learned potential, ±0.1 kcal/mol)**

CO[C@H]1CCC[C@H]2CCC[C@@H]2C1

| conformer | shape | relative energy (kcal/mol) |
| --- | --- | --- |
| 1 | C1-O2-C3-C4 63° | 0.00 |
| 2 | C1-O2-C3-C4 79° | 0.28 |
| 3 | C1-O2-C3-C4 157° | 0.50 |
| 4 | C1-O2-C3-C4 168° | 1.62 |
| 5 | C1-O2-C3-C4 -55° | 2.37 |

CO[C@H]1CCC[C@@H]2CCNC[C@H]21

| conformer | shape | relative energy (kcal/mol) |
| --- | --- | --- |
| 1 | C1-O2-C3-C4 76°; O2 on C3 axial; C8 on C7 equatorial; C11 on C12 equatorial; C6 on C7 equatorial; C3 on C12 equatorial | 0.00 |
| 2 | C1-O2-C3-C4 70°; O2 on C3 axial; C8 on C7 equatorial; C11 on C12 equatorial; C6 on C7 equatorial; C3 on C12 equatorial | 0.52 |
| 3 | C1-O2-C3-C4 76° | 5.93 |